## Isomers (calculated, gas phase, 298.15 K)

### C5H5ClN2O3 (±2 kJ/mol)

isomer: enthalpy above the lowest of these (kJ/mol)
- O=C1CC(=O)N(CCl)C(=O)N1: 4.3
- NC(=O)[C@H]1C(=O)NC(=O)[C@@H]1Cl: 0.0

### C7H11NO (±1.7 kJ/mol)

- C#CC/C(O)=C/N(C)C: 215.0
- C#CC[C@](N)(O)C1CC1: 187.4
- C#CC/C=C(\O)CCN: 169.7
- C=CC[C@](N)(O)C#CC: 164.5
- C#CCC/C(O)=C/CN: 163.6
- C#CC[C@](N)(O)CC=C: 160.9
- C/C(=C/CCO)CC#N: 39.3
- C=C/C=C(\C)NC(C)=O: 0.0

### C8H13FO3 (±0.9 kJ/mol)

- C[C@H](CCF)OC(=O)C[C@@H]1CO1: 0.3
- C[C@H](CCF)OC(=O)C[C@H]1CO1: 0.0

### C10H14N2O (±1 kJ/mol)

- Nc1ccc(C/N=C\CCO)cc1: 24.8
- Nc1ccc(C/N=C/CCO)cc1: 0.0

### C11H16O2S (±1 kJ/mol)

- C#C[C@H]1CCC[C@@](O)(C(C)=O)CSC1: 7.9
- C#C[C@H]1CCC[C@](O)(C(C)=O)CSC1: 0.0

### C6H8ClNO4 (±2 kJ/mol)

- C=C[C@H](CCl)OC(=O)C[N+](=O)[O-]: 373.9
- COC(=O)/C=N/OC(=O)CCCl: 212.7
- CC(=O)O/C=N\OC(=O)CCCl: 179.9
- CC(=O)NCC(=O)OC(=O)CCl: 0.0